Relaxed molecules, computed positions (pm). Atoms in the order of the SMILES, hydrogens last

# FC(F)c1nccc(CCl)n1

16
FC(F)c1nccc(CCl)n1
F 80.9 115.2 -295.9
C 148.9 131.7 -179.8
F 260.4 55.6 -187.1
C 62.9 87.3 -63.9
N 26.9 182.9 21.2
C -50.5 142.8 122.4
C -90.2 11.0 138.4
C -45.6 -79.7 43.1
C -77.5 -226.5 42.2
Cl -173.5 -280.8 181.1
N 31.2 -41.6 -59.0
H 177.3 236.1 -170.0
H -81.1 219.2 192.6
H -152.3 -19.8 221.0
H -133.2 -250.5 -48.0
H 15.2 -283.1 41.6

# CC(=O)O/C(C)=C\c1ccc(Cl)cc1

25
CC(=O)O/C(C)=C\c1ccc(Cl)cc1
C 38.4 -35.1 -331.4
C -62.7 -54.3 -222.6
O -175.7 -14.4 -222.8
O -8.5 -125.1 -119.6
C -93.8 -151.3 -11.7
C -189.0 -263.0 -35.6
C -81.9 -81.2 101.2
C 8.0 31.3 129.6
C 132.9 48.3 68.8
C 213.4 156.9 100.4
C 169.3 250.1 193.4
Cl 269.6 385.8 232.2
C 46.6 235.1 256.5
C -32.5 125.7 224.6
H 71.2 -132.0 -368.2
H -5.9 22.6 -411.6
H 125.5 16.6 -291.5
H -250.3 -280.5 52.5
H -134.5 -354.4 -59.3
H -254.1 -239.3 -119.6
H -150.6 -108.1 180.4
H 168.2 -24.6 -2.4
H 310.1 169.4 53.7
H 14.1 307.9 329.4
H -128.1 113.6 273.7

C5=C7 Z: O4 and C8 on the same side

# COC[C@H]1COC(=O)[C@H]1CN

24
COC[C@H]1COC(=O)[C@H]1CN
C 40.6 -46.3 -329.3
O 41.5 -109.5 -203.3
C -2.4 -21.8 -101.6
C 6.0 -98.6 28.9
C 151.3 -130.5 63.9
O 198.5 -17.2 140.0
C 93.8 48.2 194.1
O 106.7 145.6 263.0
C -35.5 -20.0 153.4
C -152.6 77.1 147.3
N -118.2 196.3 70.3
H 76.8 -118.3 -402.2
H 105.8 41.5 -329.7
H -60.5 -14.9 -356.8
H -104.8 11.3 -121.2
H 60.2 68.0 -98.6
H -51.7 -190.4 17.9
H 159.7 -219.4 126.5
H 215.0 -140.7 -23.3
H -55.8 -92.7 232.8
H -182.9 99.7 250.0
H -236.7 27.3 98.8
H -54.0 252.9 124.5
H -200.8 252.4 54.6

# O=C(/C=C(/O)c1cccs1)CCc1ccccc1

32
O=C(/C=C(/O)c1cccs1)CCc1ccccc1
O 216.9 -49.0 116.3
C 117.2 -117.9 131.2
C -2.4 -76.0 204.3
C -54.7 48.4 210.5
O -176.8 58.6 270.5
C -3.7 171.9 151.7
C 124.3 220.1 140.2
C 129.2 347.2 77.3
C 5.6 394.0 42.7
S -118.0 283.9 84.8
C 112.2 -255.7 67.5
C 124.7 -241.4 -84.9
C 14.4 -155.8 -141.4
C -112.1 -209.7 -165.3
C -216.4 -129.7 -210.3
C -195.5 6.3 -231.9
C -69.7 60.9 -209.0
C 34.4 -19.6 -164.1
H -63.6 -154.2 247.4
H -196.1 151.4 286.8
H 209.7 165.4 175.7
H 220.5 401.6 59.2
H -19.2 486.6 -6.3
H 19.3 -306.9 92.7
H 195.9 -314.2 105.9
H 122.5 -340.5 -130.3
H 221.4 -196.4 -107.3
H -128.9 -315.5 -148.6
H -313.6 -173.0 -228.5
H -276.5 68.8 -266.6
H -52.6 166.4 -225.3
H 131.7 23.5 -144.7

C3=C4 E: C2 and O5 on opposite sides